# Calculated tautomers (gas phase, 298.15 K, from a machine-learned potential, ±0.4 kcal/mol)

| tautomer A | tautomer B | ΔH (A to B) (kcal/mol) | ΔG (A to B) (kcal/mol) | B at equilibrium (%) |
| --- | --- | --- | --- | --- |
| C#CCCCC[N+](=O)[O-] | C#CCCCC=[N+]([O-])O | 11.7 | 11.4 | <1 |
| O=CN1CC(F)CC1=O | O=CN1CC(F)C=C1O | 20.7 | 20.4 | <1 |
| O=C(CF)OCBr | OC(=CF)OCBr | 23.8 | 24.0 | <1 |
| NCCC(CN)CC=O | NCCC(C=CO)CN | 7.2 | 8.6 | <1 |
| CC(C)c1cnn[nH]1 | CC(C)c1cn[nH]n1 | -3.9 | -3.8 | >99 |
| CC(C)c1cnn[nH]1 | CC(C)c1c[nH]nn1 | -0.6 | -0.5 | 71 |
| C=CCNC(=O)COO | C=CCN=C(O)COO | 13.3 | 15.0 | <1 |
| C#CC=CNCC=C | C#CCC=NCC=C | 3.4 | 2.9 | <1 |
| C#CC1COC(=O)C1 | C#CC1C=C(O)OC1 | 24.5 | 24.1 | <1 |
| acetamidocyclopentane, CC(=O)NC1CCCC1 | C=C(O)NC1CCCC1 | 24.1 | 25.7 | <1 |
| acetamidocyclopentane, CC(=O)NC1CCCC1 | CC(O)=NC1CCCC1 | 12.5 | 13.1 | <1 |
| O=C(O)c1nnn[nH]1 | O=C(O)c1nn[nH]n1 | 1.2 | 1.3 | 10 |
| O=C(O)c1nnn[nH]1 | OC(O)=C1N=NN=N1 | 24.9 | 25.3 | <1 |
| C#CCC1CCCC1=O | C#CCC1CCC=C1O | 11.1 | 11.6 | <1 |
| C#CCC1CCCC1=O | C#CCC1=C(O)CCC1 | 12.0 | 11.8 | <1 |
| NC(=O)CC(=O)C(O)S | N=C(O)CC(O)C(O)=S | 10.0 | 11.8 | <1 |
| NC(=O)CC(=O)C(O)S | NC(O)=CC(O)=C(O)S | 22.2 | 22.8 | <1 |
| NC(=O)CC(=O)C(O)S | NC(=O)CC(O)C(=O)S | -8.8 | -7.7 | >99 |
| NC(=O)CC(=O)C(O)S | NC(O)=CC(O)C(O)=S | 21.5 | 22.5 | <1 |